Computed electron affinities of radicals (gas phase, 298.15 K, machine-learned potential, ±0.02 eV)

radical: anion | electron affinity (eV)
- C[C](C=O)CC(C)=O: CC(=O)C[C-](C)C=O | 2.025
- CC(=O)[CH]C(C)C=O: CC(=O)[CH-]C(C)C=O | 2.212
- [CH2]C(=O)CC(C)C=O: [CH2-]C(=O)CC(C)C=O | 2.233